**Deprotonation enthalpies (calculated, isolated molecules, 298.15 K, ±0.4 kcal/mol)**

CN(C)C=CS(C)=O:

ion formed: atom | deprotonation enthalpy (kcal/mol)
- [CH2-]S(=O)C=CN(C)C: C | 376.4

CN(C=CN)CO:

- CN(C=C[NH-])CO: N | 362.0
- CN(C=CN)C[O-]: O | 370.6

CN(C=CO)CCCO:

- CN(C=C[O-])CCCO: O | 347.9

CN(C=CS)CN:

- CN(C=C[S-])CN: S | 345.0
- CN(C=CS)C[NH-]: N | 378.4